Bonds broken and formed (computed, isolated molecules, 298.15 K, bond dissociation enthalpies in kcal/mol, from a machine-learned potential, ±0.6 kcal/mol)

C[Si](C)(C)c1cc(CC(=O)O)n[nH]1 + ClCl (chlorine) -> C[Si](C)(C)c1cc(Cl)n[nH]1 + O=C(O)CCl; broken C-C in C[Si](C)(C)c1cc(CC(=O)O)n[nH]1 104.6, Cl-Cl in ClCl (chlorine) 57.8; formed C-Cl in C[Si](C)(C)c1cc(Cl)n[nH]1 99.9, C-Cl in O=C(O)CCl 75.9; ΔH 162.4 - 175.8 = -13.4 kcal/mol